## Calculated reaction energies (gas phase, 298.15 K, ±0.03 eV)

{"reaction": "CC(C)c1ccncc1S(C)(=O)=O + C -> CC + CCc1ccncc1S(C)(=O)=O", "delta_h_ev": 0.139, "gibbs_energy_of_reaction_ev": 0.092}
{"reaction": "CC(C)c1ccncc1S(C)(=O)=O + ClCl -> CC(CCl)c1ccncc1S(C)(=O)=O + Cl", "delta_h_ev": -1.270, "gibbs_energy_of_reaction_ev": -1.239}